Computed tautomers (isolated molecules, 298.15 K, ±1.5 to 4 kJ/mol)

tautomer A: tautomer B | ΔH (A to B) (kJ/mol) | ΔG (A to B) (kJ/mol)
OC(O)=C1CCC(OCc2cccc3cccnc23)C1F: O=C(O)C1CCC(OCc2cccc3cccnc23)C1F | -91 | -86
OC(O)=C1CCC1Cl: O=C(O)C1CCC1Cl | -103 | -102